Computed conformers (isolated molecules, atoms numbered as in the SMILES, hydrogens last, from a machine-learned potential, ±0.4 kJ/mol)

**C=C[C@@H](c1nccc2ccc3ncccc3c12)[C@H]1C[C@@H]2CSC[C@@H]21**

conformer: shape, ΔE (kJ/mol)
- 1: C1-C2-C3-C4 -1°; C2-C3-C4-N5 86°; C2-C3-C18-C19 73°, 0.00
- 2: C1-C2-C3-C4 136°; C2-C3-C4-N5 73°; C2-C3-C18-C19 70°, 7.25
- 3: C1-C2-C3-C4 127°; C2-C3-C4-N5 43°; C2-C3-C18-C19 -48°, 8.97

**C=C[C@@H](c1nn[nH]n1)[Si](C)(C)[C@@H](F)/C=C\[C@@H]1[C@H]2CCCC[C@@H]12**

- 1: C1-C2-C3-C4 132°; C2-C3-C4-N5 -139°; C2-C3-Si9-C10 -172°; C3-Si9-C12-F13 82°; Si9-C12-C14-C15 93°, 0.00
- 2: C1-C2-C3-C4 141°; C2-C3-C4-N5 -143°; C2-C3-Si9-C10 -46°; C3-Si9-C12-F13 70°; Si9-C12-C14-C15 94°, 4.51
- 3: C1-C2-C3-C4 -28°; C2-C3-C4-N5 69°; C2-C3-Si9-C10 175°; C3-Si9-C12-F13 55°; Si9-C12-C14-C15 95°, 9.09
- 4: C1-C2-C3-C4 132°; C2-C3-C4-N5 -180°; C2-C3-Si9-C10 177°; C3-Si9-C12-F13 172°; Si9-C12-C14-C15 111°, 9.23
- 5: C1-C2-C3-C4 141°; C2-C3-C4-N5 46°; C2-C3-Si9-C10 -52°; C3-Si9-C12-F13 67°; Si9-C12-C14-C15 94°, 11.23

**C=C[C@@H](c1nn[nH]n1)[Si](C)(C)[C@H](F)/C=C/[C@H]1[C@H]2CCCC[C@@H]12**

- 1: C1-C2-C3-C4 140°; C2-C3-C4-N5 53°; C2-C3-Si9-C10 -49°; C3-Si9-C12-F13 -170°; Si9-C12-C14-C15 -128°, 0.00
- 2: C1-C2-C3-C4 140°; C2-C3-C4-N5 49°; C2-C3-Si9-C10 -52°; C3-Si9-C12-F13 -165°; Si9-C12-C14-C15 108°, 1.47
- 3: C1-C2-C3-C4 140°; C2-C3-C4-N5 59°; C2-C3-Si9-C10 74°; C3-Si9-C12-F13 -59°; Si9-C12-C14-C15 104°, 3.08
- 4: C1-C2-C3-C4 137°; C2-C3-C4-N5 -126°; C2-C3-Si9-C10 66°; C3-Si9-C12-F13 59°; Si9-C12-C14-C15 108°, 7.74
- 5: C1-C2-C3-C4 135°; C2-C3-C4-N5 -147°; C2-C3-Si9-C10 -56°; C3-Si9-C12-F13 180°; Si9-C12-C14-C15 106°, 9.71

**C=C[C@@](c1nnsn1)([C@@H](C)C(Br)Br)n1cnnn1**

- 1: C1-C2-C3-C4 136°; C2-C3-C4-N5 9°; C2-C3-C9-C10 -179°; C3-C9-C11-Br12 163°; C2-C3-N14-C15 84°, 0.00
- 2: C1-C2-C3-C4 125°; C2-C3-C4-N5 -171°; C2-C3-C9-C10 -79°; C3-C9-C11-Br12 152°; C2-C3-N14-C15 72°, 2.62
- 3: C1-C2-C3-C4 103°; C2-C3-C4-N5 -74°; C2-C3-C9-C10 54°; C3-C9-C11-Br12 155°; C2-C3-N14-C15 132°, 8.50
- 4: C1-C2-C3-C4 -91°; C2-C3-C4-N5 -58°; C2-C3-C9-C10 52°; C3-C9-C11-Br12 150°; C2-C3-N14-C15 -41°, 8.52

**C=C[C@@](c1nnsn1)([C@H](C)C(Br)Br)n1cnnn1**

- 1: C1-C2-C3-C4 136°; C2-C3-C4-N5 44°; C2-C3-C9-C10 -47°; C3-C9-C11-Br12 -153°; C2-C3-N14-C15 70°, 0.00
- 2: C1-C2-C3-C4 0°; C2-C3-C4-N5 -70°; C2-C3-C9-C10 72°; C3-C9-C11-Br12 86°; C2-C3-N14-C15 9°, 7.92
- 3: C1-C2-C3-C4 145°; C2-C3-C4-N5 173°; C2-C3-C9-C10 51°; C3-C9-C11-Br12 -164°; C2-C3-N14-C15 49°, 13.79
- 4: C1-C2-C3-C4 72°; C2-C3-C4-N5 86°; C2-C3-C9-C10 -172°; C3-C9-C11-Br12 84°; C2-C3-N14-C15 -22°, 17.84

**C=C[C@@]1(B(O)O)CCC[C@H](Cl)C[C@H]1N**

- 1: C1-C2-C3-B4 -103°; C2-C3-B4-O5 15°; C3-B4-O5-H18 -3°; C3-B4-O6-H19 -179°; C12-C13-N14-H30 -80°, 0.00
- 2: C1-C2-C3-B4 100°; C2-C3-B4-O5 -97°; C3-B4-O5-H18 174°; C3-B4-O6-H19 -175°; C12-C13-N14-H30 -59°, 17.63
- 3: C1-C2-C3-B4 90°; C2-C3-B4-O5 -88°; C3-B4-O5-H18 175°; C3-B4-O6-H19 -176°; C12-C13-N14-H30 -170°, 20.77
- 4: C1-C2-C3-B4 39°; C2-C3-B4-O5 87°; C3-B4-O5-H18 -174°; C3-B4-O6-H19 177°; C12-C13-N14-H30 -67°, 30.32